Proton affinities (calculated, isolated molecules, 298.15 K, from a machine-learned potential, ±0.02 eV):

**C=CCOC=CC(C)C**

| ion formed | atom | proton affinity (eV) |
| --- | --- | --- |
| C=CC[OH+]C=CC(C)C | O | 8.382 |

**CC(C)CN=CCCl**

| ion formed | atom | proton affinity (eV) |
| --- | --- | --- |
| CC(C)C[NH+]=CCCl | N | 9.667 |

**C#CC1CCCC1C=O**

| ion formed | atom | proton affinity (eV) |
| --- | --- | --- |
| C#CC1CCCC1C=[OH+] | O | 8.610 |